Enthalpies of isomers of C8H14N2 (computed, gas phase, 298.15 K, from a machine-learned potential, ±0.8 kJ/mol):

{"isomer": "C=C/C=C/N[C@@H](C=C)CN", "relative_enthalpy_kj_per_mol": 0}
{"isomer": "C=C/C=C\\N[C@@H](C=C)CN", "relative_enthalpy_kj_per_mol": 10}